Relaxed molecules, calculated positions (bohr). Atoms in the order of the SMILES, hydrogens last

C=C/C=C(/C(=O)CO)C1CCC1

26
C=C/C=C(/C(=O)CO)C1CCC1
C 5.276 0.489 -5.105
C 3.363 1.041 -3.539
C 2.360 -0.805 -1.782
C 0.425 -0.491 -0.138
C -0.283 -2.670 1.473
O -2.035 -2.565 2.970
C 1.170 -5.153 1.318
O 0.164 -6.913 3.013
C -1.045 1.910 0.129
C -1.399 3.179 2.750
C -4.071 3.986 1.892
C -3.965 1.913 -0.161
H 6.139 -1.365 -5.107
H 6.013 1.873 -6.410
H 2.544 2.911 -3.588
H 3.305 -2.622 -1.846
H 1.061 -5.881 -0.613
H 3.159 -4.802 1.749
H -1.222 -6.046 3.835
H -0.280 3.318 -1.160
H -1.487 1.787 4.255
H -0.056 4.658 3.242
H -4.064 5.870 1.066
H -5.583 3.864 3.277
H -4.786 0.156 0.508
H -4.703 2.363 -2.026

C/N=C(\C)OC

15
C/N=C(\C)OC
C 3.436 1.201 1.073
N 1.074 -0.176 1.314
C -0.491 0.033 -0.486
C -0.197 1.543 -2.864
O -2.731 -1.184 -0.424
C -3.160 -2.689 1.770
H 4.582 0.855 2.740
H 4.516 0.598 -0.581
H 3.132 3.238 0.919
H 1.455 0.900 -3.910
H 0.093 3.530 -2.415
H -1.864 1.346 -4.041
H -5.014 -3.522 1.504
H -3.112 -1.527 3.464
H -1.721 -4.145 1.936